Calculated electron affinities of radicals (gas phase, 298.15 K, from a machine-learned potential, ±0.5 kcal/mol):

radical,anion,electron affinity (kcal/mol)
[CH2]C(=O)OCC(C)CN(C)C,[CH2-]C(=O)OCC(C)CN(C)C,42.4
C=CCC=CC(=O)[CH]C(N)=O,C=CCC=CC(=O)[CH-]C(N)=O,67.2
C=CCC=CC(=O)CC([NH])=O,C=CCC=CC(=O)CC([NH-])=O,73.8
[NH]c1cccc(CC[N+](=O)[O-])c1,[NH-]c1cccc(CC[N+](=O)[O-])c1,46.4
OCC[N]Nc1scc(O)c1CNO,OCC[N-]Nc1scc(O)c1CNO,28.7
OCCN[N]c1scc(O)c1CNO,OCCN[N-]c1scc(O)c1CNO,35.8
[O]c1csc(NNCCO)c1CNO,[O-]c1csc(NNCCO)c1CNO,61.2
C=CC[N]c1cccc(C2CC2)c1,C=CC[N-]c1cccc(C2CC2)c1,40.7
O=C1C=CC=C[C]1Cl,O=c1cccc[c-]1Cl,59.3
CC[C](N)C(=O)OCC(N)=O,CC[C-](N)C(=O)OCC(N)=O,35.6
CCC(N)C(=O)O[CH]C(N)=O,CCC(N)C(=O)O[CH-]C(N)=O,39.5
CCC(N)C(=O)OCC([NH])=O,CCC(N)C(=O)OCC([NH-])=O,72.4
N#C[CH]CC=N,N#C[CH-]CC=N,41.1
[CH2]C(=O)CSSCCCl,[CH2-]C(=O)CSSCCCl,59.1
CC(=O)[CH]SSCCCl,CC(=O)[CH-]SSCCCl,59.4
[CH2]S(=O)C=CC=CN,[CH2-]S(=O)C=CC=CN,43.0
CS(=O)C=CC=C[NH],CS(=O)C=CC=C[NH-],50.1